# Computed vibrations (isolated molecules, harmonic)

## CO[C@@H]1C(=O)N[C@@H]1c1ccncc1, C9H10N2O2

Harmonic vibrations (cm^-1): 29, 43, 72, 100, 163, 190, 228, 244, 302, 349, 384, 399, 464, 499, 584, 623, 675, 718, 757, 798, 807, 842, 886, 948, 965, 981, 1004, 1009, 1020, 1052, 1091, 1109, 1172, 1186, 1189, 1208, 1234, 1244, 1258, 1268, 1290, 1345, 1371, 1390, 1401, 1449, 1484, 1501, 1521, 1533, 1616, 1650, 1852, 3014, 3021, 3071, 3093, 3157, 3171, 3176, 3189, 3203, 3617
Zero-point energy: 114.7 kcal/mol
Entropy at 298.15 K (vibrations below 60 cm^-1 counted as 60): 448.3 J/(mol K)
Rotational constants (GHz): 1.565, 0.525, 0.484

## CO[C@@H]1CC(=O)N1, C4H7NO2

Harmonic vibrations (cm^-1): 79, 113, 203, 257, 385, 422, 481, 550, 573, 765, 832, 952, 971, 1036, 1049, 1136, 1149, 1183, 1197, 1215, 1254, 1302, 1390, 1399, 1458, 1483, 1503, 1517, 1866, 3004, 3030, 3067, 3109, 3154, 3178, 3622
Zero-point energy: 71.3 kcal/mol
Entropy at 298.15 K (vibrations below 60 cm^-1 counted as 60): 346.1 J/(mol K)
Rotational constants (GHz): 7.978, 1.646, 1.467

## CO[C@@H]1NC(=O)[C@@H]1P(C)C, C6H12NO2P

Harmonic vibrations (cm^-1): 70, 76, 117, 130, 140, 172, 202, 218, 231, 258, 308, 313, 393, 450, 484, 525, 660, 688, 726, 748, 799, 834, 867, 920, 942, 978, 1014, 1026, 1059, 1145, 1160, 1180, 1188, 1203, 1244, 1314, 1318, 1332, 1391, 1407, 1467, 1476, 1479, 1485, 1488, 1501, 1517, 1848, 3009, 3017, 3031, 3033, 3080, 3093, 3118, 3124, 3126, 3143, 3155, 3624
Zero-point energy: 113.0 kcal/mol
Entropy at 298.15 K (vibrations below 60 cm^-1 counted as 60): 447.2 J/(mol K)
Rotational constants (GHz): 1.437, 1.069, 0.754

## CO[C@@H]1NC(=O)[C@H]1P(C)C, C6H12NO2P

Harmonic vibrations (cm^-1): 62, 75, 98, 132, 141, 194, 204, 209, 230, 243, 278, 305, 393, 406, 506, 600, 623, 686, 728, 744, 814, 836, 885, 925, 945, 972, 978, 1017, 1069, 1145, 1157, 1175, 1184, 1209, 1256, 1289, 1319, 1333, 1383, 1401, 1466, 1474, 1481, 1483, 1487, 1503, 1516, 1844, 3004, 3018, 3029, 3033, 3067, 3108, 3119, 3122, 3125, 3130, 3154, 3611
Zero-point energy: 112.8 kcal/mol
Entropy at 298.15 K (vibrations below 60 cm^-1 counted as 60): 451.2 J/(mol K)
Rotational constants (GHz): 1.843, 0.765, 0.658

## CO[C@@H]1NC(=O)[C@@H]1c1ccc([N+](=O)[O-])cc1, C10H10N2O4

Harmonic vibrations (cm^-1): 33, 45, 53, 64, 102, 124, 154, 172, 210, 288, 300, 312, 359, 418, 419, 462, 490, 502, 532, 548, 638, 652, 707, 723, 756, 792, 810, 849, 867, 884, 926, 983, 994, 996, 1033, 1037, 1055, 1123, 1134, 1150, 1161, 1187, 1188, 1203, 1215, 1244, 1305, 1323, 1343, 1361, 1386, 1395, 1406, 1452, 1484, 1502, 1515, 1538, 1585, 1650, 1654, 1871, 3011, 3024, 3077, 3097, 3158, 3187, 3206, 3235, 3236, 3625
Zero-point energy: 123.7 kcal/mol
Entropy at 298.15 K (vibrations below 60 cm^-1 counted as 60): 502.6 J/(mol K)
Rotational constants (GHz): 1.101, 0.286, 0.266

## CO[C@@H]1NC(=O)[C@@H]1c1ccco1, C8H9NO3

Harmonic vibrations (cm^-1): 39, 60, 78, 120, 143, 176, 270, 294, 309, 410, 476, 499, 532, 609, 622, 701, 749, 770, 798, 835, 883, 890, 898, 957, 1007, 1030, 1035, 1056, 1105, 1147, 1154, 1166, 1185, 1189, 1209, 1245, 1267, 1315, 1356, 1388, 1402, 1435, 1484, 1502, 1516, 1544, 1644, 1870, 3013, 3032, 3084, 3098, 3157, 3260, 3271, 3293, 3623
Zero-point energy: 103.2 kcal/mol
Entropy at 298.15 K (vibrations below 60 cm^-1 counted as 60): 433.4 J/(mol K)
Rotational constants (GHz): 1.403, 0.832, 0.616